# Tautomeric equilibria (computed, isolated molecules, 298.15 K, ±0.7 kcal/mol)

tautomer A,tautomer B,ΔH (A to B) (kcal/mol),ΔG (A to B) (kcal/mol)
CC(=O)COc1cccc(Cc2ccccc2)c1,C=C(O)COc1cccc(Cc2ccccc2)c1,12.3,12.5
CC(=O)COc1cccc(Cc2ccccc2)c1,CC(O)=COc1cccc(Cc2ccccc2)c1,8.1,8.2
CC(=O)COc1cccc(F)c1,C=C(O)COc1cccc(F)c1,11.4,11.9
CC(=O)COc1cccc(F)c1,CC(O)=COc1cccc(F)c1,7.3,7.4
CC(=O)COc1cccc(N(C)C)c1,CC(O)=COc1cccc(N(C)C)c1,7.8,7.9
CC(=O)COc1cccc(N(C)C)c1,C=C(O)COc1cccc(N(C)C)c1,11.8,12.4
CC(=O)COc1cccc(OC(C)=O)c1,C=C(O)COc1cccc(OC(C)=O)c1,11.4,11.7
CC(=O)COc1cccc(OC(C)=O)c1,C=C(O)Oc1cccc(OC=C(C)O)c1,31.7,32.3
CC(=O)COc1cccc(OC(C)=O)c1,C=C(O)Oc1cccc(OCC(C)=O)c1,24.6,25.1
CC(=O)COc1cccc(OC(C)=O)c1,C=C(O)COc1cccc(OC(=C)O)c1,35.9,36.7
CC(=O)COc1cccc(S)c1,C=C(O)COC1=CC=CC(=S)C1,33.0,33.4
CC(=O)COc1cccc(S)c1,C=C(O)COc1cccc(S)c1,11.4,12.2
CC(=O)COc1cccc(S)c1,CC(O)=COC1=CC=CC(=S)C1,29.3,29.7
CC(=O)COc1cccc(S)c1,CC(O)=COc1cccc(S)c1,7.4,7.8
CC(=O)COc1cccc([N+](=O)[O-])c1,CC(O)=COc1cccc([N+](=O)[O-])c1,6.8,6.9
CC(=O)COc1cccc([N+](=O)[O-])c1,C=C(O)COc1cccc([N+](=O)[O-])c1,10.7,11.1
CC(=O)NCOc1cccc(C#N)c1,C=C(O)NCOc1cccc(C#N)c1,25.0,25.4
CC(=O)NCOc1cccc(C#N)c1,CC(O)=NCOc1cccc(C#N)c1,12.4,13.1
CC(=O)NCOc1cccc(C(=O)O)c1,C=C(O)NCOc1cccc(C(=O)O)c1,25.9,26.3
CC(=O)NCOc1cccc(C(=O)O)c1,CC(O)=NCOc1cccc(C(=O)O)c1,12.0,12.8
CC(=O)NCOc1cccc(C(C)=O)c1,CC(=O)c1cccc(OCN=C(C)O)c1,13.0,13.6
CC(=O)NCOc1cccc(C(C)=O)c1,C=C(O)NCOc1cccc(C(C)=O)c1,25.9,26.1
CC(=O)NCOc1cccc(C(C)=O)c1,C=C(O)c1cccc(OCNC(C)=O)c1,13.5,13.7
CC(=O)NCOc1cccc(C(C)=O)c1,C=C(O)c1cccc(OCN=C(C)O)c1,25.0,25.9
CC(=O)NCOc1cccc(C(C)C)c1,CC(O)=NCOc1cccc(C(C)C)c1,12.9,13.3
CC(=O)NCOc1cccc(C(C)C)c1,C=C(O)NCOc1cccc(C(C)C)c1,27.1,27.2
CC(=O)NCOc1cccc(C)c1,CC(O)=NCOc1cccc(C)c1,11.6,12.4
CC(=O)NCOc1cccc(C)c1,C=C(O)NCOc1cccc(C)c1,24.5,25.0
CC(=O)NCOc1cccc(C2CC2)c1,C=C(O)NCOc1cccc(C2CC2)c1,26.5,26.8
CC(=O)NCOc1cccc(C2CC2)c1,CC(O)=NCOc1cccc(C2CC2)c1,13.7,14.1